Bond lengths and angles, computed (isolated molecules, atoms numbered as in the SMILES, hydrogens last):

NNc1nn[nH]c1N[C@@H]1COc2nc3onnc3cc21

| bond | length (Å) |
| --- | --- |
| N1-N2 | 1.426 |
| N2-C3 | 1.395 |
| C3:N4 | 1.354 |
| N4:N5 | 1.311 |
| N5:N6 | 1.335 |
| N6:C7 | 1.357 |
| C7-N8 | 1.400 |
| N8-C9 | 1.484 |
| C9-C10 | 1.526 |
| C10-O11 | 1.447 |
| O11-C12 | 1.347 |
| C12:N13 | 1.315 |
| N13:C14 | 1.333 |
| C14:O15 | 1.327 |
| O15:N16 | 1.472 |
| N16:N17 | 1.247 |
| N17:C18 | 1.377 |
| C18:C19 | 1.398 |
| C19:C20 | 1.374 |
| C7:C3 | 1.377 |
| C20-C9 | 1.502 |
| C20:C12 | 1.416 |
| C18:C14 | 1.390 |
| N1-H21 | 1.011 |
| N1-H22 | 1.014 |
| N2-H23 | 1.012 |
| N6-H24 | 1.005 |
| N8-H25 | 1.017 |
| C9-H26 | 1.088 |
| C10-H27 | 1.089 |
| C10-H28 | 1.086 |
| C19-H29 | 1.081 |

| angle | value (degrees) |
| --- | --- |
| N1-N2-C3 | 112.2 |
| N2-C3-N4 | 122.0 |
| N2-C3-C7 | 128.6 |
| N4-C3-C7 | 109.2 |
| C3-N4-N5 | 108.9 |
| N4-N5-N6 | 106.9 |
| N5-N6-C7 | 112.0 |
| N6-C7-N8 | 123.6 |
| N6-C7-C3 | 102.9 |
| N8-C7-C3 | 133.5 |
| C7-N8-C9 | 114.2 |
| N8-C9-C10 | 108.6 |
| N8-C9-C20 | 112.2 |
| C10-C9-C20 | 99.9 |

CC(=O)O/N=C\[N+](=O)[O-]

| bond | length (Å) |
| --- | --- |
| C1-C2 | 1.496 |
| C2=O3 | 1.187 |
| C2-O4 | 1.393 |
| O4-N5 | 1.391 |
| N5=C6 | 1.265 |
| C6-N7 | 1.472 |
| N7=O8 | 1.217 |
| N7-O9 | 1.219 |
| C1-H10 | 1.087 |
| C1-H11 | 1.088 |
| C1-H12 | 1.084 |
| C6-H13 | 1.077 |

| angle | value (degrees) |
| --- | --- |
| C1-C2-O3 | 128.2 |
| C1-C2-O4 | 107.9 |
| O3-C2-O4 | 123.8 |
| C2-O4-N5 | 112.2 |
| O4-N5-C6 | 110.4 |
| N5-C6-N7 | 123.6 |
| C6-N7-O8 | 117.1 |
| C6-N7-O9 | 115.8 |
| O8-N7-O9 | 127.1 |

C=Cc1conc1S(=O)(=O)c1ncnc(C#N)n1

| bond | length (Å) |
| --- | --- |
| C1=C2 | 1.335 |
| C2-C3 | 1.461 |
| C3:C4 | 1.359 |
| C4:O5 | 1.345 |
| O5:N6 | 1.375 |
| N6:C7 | 1.310 |
| C7-S8 | 1.759 |
| S8=O9 | 1.428 |
| S8=O10 | 1.418 |
| S8-C11 | 1.805 |
| C11:N12 | 1.324 |
| N12:C13 | 1.332 |
| C13:N14 | 1.334 |
| N14:C15 | 1.329 |
| C15-C16 | 1.447 |
| C16#N17 | 1.156 |
| C15:N18 | 1.335 |
| C7:C3 | 1.426 |
| N18:C11 | 1.324 |
| C1-H19 | 1.079 |
| C1-H20 | 1.082 |
| C2-H21 | 1.081 |
| C4-H22 | 1.075 |
| C13-H23 | 1.081 |

| angle | value (degrees) |
| --- | --- |
| C1-C2-C3 | 123.0 |
| C2-C3-C4 | 129.3 |
| C2-C3-C7 | 129.4 |
| C4-C3-C7 | 101.3 |
| C3-C4-O5 | 111.2 |
| C4-O5-N6 | 109.2 |
| O5-N6-C7 | 104.9 |
| N6-C7-S8 | 117.8 |
| N6-C7-C3 | 113.4 |
| S8-C7-C3 | 128.8 |
| C7-S8-O9 | 107.4 |
| C7-S8-O10 | 109.9 |
| C7-S8-C11 | 101.6 |
| O9-S8-O10 | 122.4 |

COC(=O)Cc1[nH]ccc1[N+](=O)[O-]

| bond | length (Å) |
| --- | --- |
| C1-O2 | 1.435 |
| O2-C3 | 1.332 |
| C3=O4 | 1.210 |
| C3-C5 | 1.507 |
| C5-C6 | 1.492 |
| C6:N7 | 1.356 |
| N7:C8 | 1.373 |
| C8:C9 | 1.367 |
| C9:C10 | 1.417 |
| C10-N11 | 1.424 |
| N11=O12 | 1.224 |
| N11-O13 | 1.232 |
| C10:C6 | 1.385 |
| C1-H14 | 1.086 |
| C1-H15 | 1.086 |
| C1-H16 | 1.083 |
| C5-H17 | 1.090 |
| C5-H18 | 1.090 |
| N7-H19 | 1.008 |
| C8-H20 | 1.074 |
| C9-H21 | 1.074 |

| angle | value (degrees) |
| --- | --- |
| C1-O2-C3 | 114.9 |
| O2-C3-O4 | 123.0 |
| O2-C3-C5 | 110.0 |
| O4-C3-C5 | 126.9 |
| C3-C5-C6 | 115.8 |
| C5-C6-N7 | 124.2 |
| C5-C6-C10 | 130.3 |
| N7-C6-C10 | 105.6 |
| C6-N7-C8 | 110.9 |
| N7-C8-C9 | 108.3 |
| C8-C9-C10 | 105.7 |
| C9-C10-N11 | 125.3 |
| C9-C10-C6 | 109.5 |
| N11-C10-C6 | 125.2 |